Isomers, calculated (gas phase, 298.15 K)

C10H10ClFO (±0.2 kcal/mol)

{"isomer": "O/C(=C\\CCl)Cc1ccc(F)cc1", "relative_enthalpy_kcal_per_mol": 0.0}
{"isomer": "O/C(=C/CCl)Cc1ccc(F)cc1", "relative_enthalpy_kcal_per_mol": 1.8}

C3H5BBrNO3 (±0.19 kcal/mol)

{"isomer": "O=C(CBr)/N=C/B(O)O", "relative_enthalpy_kcal_per_mol": 0.0}
{"isomer": "O=C(CBr)/N=C\\B(O)O", "relative_enthalpy_kcal_per_mol": 1.8}

C5HF3O3 (±0.5 kcal/mol)

{"isomer": "O=C1C=C(C(F)(F)F)C(=O)O1", "relative_enthalpy_kcal_per_mol": 0.0}
{"isomer": "C#CC(=O)C(=O)OC(F)(F)F", "relative_enthalpy_kcal_per_mol": 48.1}